Bond dissociation enthalpies (computed, gas phase, 298.15 K, ±1.9 kJ/mol):

O=C(O)C(Cl)CO

bond	radicals formed	bond dissociation enthalpy (kJ/mol)
C-O	O=[C]C(Cl)CO + hydroxyl radical, [OH]	456.5
C-C	O=[C]O + OC[CH]Cl	369.4
C-Cl	O=C(O)[CH]CO + chlorine atom, [Cl]	318.9
C-C	O=C(O)[CH]Cl + [CH2]O	337.7
C-O	[CH2]C(Cl)C(=O)O + hydroxyl radical, [OH]	400.0
O-H	[O]C(=O)C(Cl)CO + hydrogen atom, [H]	465.4
C-H	O=C(O)[C](Cl)CO + hydrogen atom, [H]	381.6
C-H	O=C(O)C(Cl)[CH]O + hydrogen atom, [H]	393.3
O-H	[O]CC(Cl)C(=O)O + hydrogen atom, [H]	450.9

CCc1cc(O)no1

bond	radicals formed	bond dissociation enthalpy (kJ/mol)
C-C	methyl radical, [CH3] + [CH2]c1cc(O)no1	326.2
C-C	ethyl radical, [CH2]C + Oc1c[c]on1	465.7
C-O	CCc1c[c]no1 + hydroxyl radical, [OH]	489.0
C-H	[CH2]Cc1cc(O)no1 + hydrogen atom, [H]	428.3
C-H	C[CH]c1cc(O)no1 + hydrogen atom, [H]	364.0
C-H	CCc1[c]c(O)no1 + hydrogen atom, [H]	511.2
O-H	CCc1cc([O])no1 + hydrogen atom, [H]	384.4

C=CCSCBr

bond	radicals formed	bond dissociation enthalpy (kJ/mol)
C-C	vinyl radical, [CH]=C + [CH2]SCBr	402.7
C-S	allyl radical, [CH2]C=C + [S]CBr	263.4
C-S	C=CC[S] + [CH2]Br	314.5
C-Br	[CH2]SCC=C + bromine atom, [Br]	267.5
C-H	[CH]=CCSCBr + hydrogen atom, [H]	468.3
C-H	C=[C]CSCBr + hydrogen atom, [H]	455.4
C-H	C=C[CH]SCBr + hydrogen atom, [H]	353.5
C-H	C=CCS[CH]Br + hydrogen atom, [H]	395.3

CC(=O)NC(C)CCl

bond	radicals formed	bond dissociation enthalpy (kJ/mol)
C-C	methyl radical, [CH3] + CC(CCl)N[C]=O	372.5
C-N	acetyl radical, C[C]=O + CC([NH])CCl	408.0
C-N	CC([NH])=O + C[CH]CCl	398.3
C-C	CC(=O)N[CH]CCl + methyl radical, [CH3]	349.3
C-C	C[CH]NC(C)=O + [CH2]Cl	349.5
C-Cl	[CH2]C(C)NC(C)=O + chlorine atom, [Cl]	360.6
C-H	[CH2]C(=O)NC(C)CCl + hydrogen atom, [H]	412.0
N-H	CC(=O)[N]C(C)CCl + hydrogen atom, [H]	454.2
C-H	C[C](CCl)NC(C)=O + hydrogen atom, [H]	389.6
C-H	[CH2]C(CCl)NC(C)=O + hydrogen atom, [H]	429.1
C-H	CC(=O)NC(C)[CH]Cl + hydrogen atom, [H]	415.8

c1ncc2ccsc2n1

bond	radicals formed	bond dissociation enthalpy (kJ/mol)
C-H	[c]1ncc2ccsc2n1 + hydrogen atom, [H]	458.6
C-H	[c]1ncnc2sccc12 + hydrogen atom, [H]	442.8
C-H	[c]1csc2ncncc12 + hydrogen atom, [H]	484.6
C-H	[c]1cc2cncnc2s1 + hydrogen atom, [H]	489.6

N#CCC(N)C[N+](=O)[O-]

bond	radicals formed	bond dissociation enthalpy (kJ/mol)
C-C	[C]#N + [CH2]C(N)C[N+](=O)[O-]	507.7
C-C	[CH2]C#N + N[CH]C[N+](=O)[O-]	304.9
C-N	N#CC[CH]C[N+](=O)[O-] + amino radical, [NH2]	365.9
C-C	N#CC[CH]N + [CH2][N+](=O)[O-]	346.4
C-H	N#C[CH]C(N)C[N+](=O)[O-] + hydrogen atom, [H]	396.0
C-H	N#CC[C](N)C[N+](=O)[O-] + hydrogen atom, [H]	374.3
N-H	N#CCC([NH])C[N+](=O)[O-] + hydrogen atom, [H]	429.8
C-H	N#CCC(N)[CH][N+](=O)[O-] + hydrogen atom, [H]	410.7
C-N	[CH2]C(N)CC#N + O=[N+][O-]	254.5